## Computed heats of reaction (isolated molecules, 298.15 K, ±0.4 to 0.9 kcal/mol)

| reaction | heat of reaction (kcal/mol) | Gibbs energy of reaction (kcal/mol) |
| --- | --- | --- |
| C#CC(=S)COC(F)(F)F + ClCl → C#CC(=S)C(Cl)OC(F)(F)F + Cl | -26.4 | -25.8 |
| C#CC(=S)COC(F)(F)F + C → C#C + CC(=S)COC(F)(F)F | 3.2 | 3.1 |
| C#CC(=S)COC(F)(F)F + [H][H] → C=CC(=S)COC(F)(F)F | -44.5 | -35.4 |
| C#CC(=S)COC(F)(F)F + C → C#CC(C)=S + COC(F)(F)F | 0.1 | -2.7 |
| C#CC(=S)Cc1ccc(Cl)cc1 + ClCl → C#CC(=S)C(Cl)c1ccc(Cl)cc1 + Cl | -26.5 | -25.7 |
| C#CC(=S)Cc1ccc(Cl)cc1 + O[N+](=O)[O-] → C#CC(=S)Cc1ccc(Cl)cc1[N+](=O)[O-] + O | -26.3 | -24.4 |
| C#CC(=S)Cc1ccc(Cl)cc1 + [H][H] → C=CC(=S)Cc1ccc(Cl)cc1 | -44.0 | -34.8 |
| C#CC(=S)Cc1ccc(Cl)cc1 + ClCl → C#CC(=S)Cc1ccc(Cl)c(Cl)c1 + Cl | -27.2 | -26.4 |
| C#CCC(=S)C(C)=O + ClCl → C#CC(Cl)C(=S)C(C)=O + Cl | -24.0 | -23.3 |
| C#CCC(=S)C(C)=O + ClCl → C#CCC(=S)C(=O)CCl + Cl | -23.7 | -22.9 |
| C#CCC(=S)C(C)=O + C → C#CCC + CC(=O)C=S | 5.7 | 3.6 |
| C#CCC(=S)C(C)=O + [H][H] → C#CCC(=S)C(C)O | -18.3 | -8.9 |
| C#CCC(=S)CC(F)F + C → C#CCC(=S)CC + FCF | 7.6 | 5.8 |
| C#CCC(=S)CC(F)F + [H][H] → C=CCC(=S)CC(F)F | -41.6 | -32.7 |
| C#CCC(=S)CC(F)F + C → C#CCC + FC(F)CC=S | 6.9 | 4.6 |
| C#CCC(=S)CC(F)F + ClCl → C#CCC(=S)CC(F)(F)Cl + Cl | -28.6 | -27.3 |
| C#CCC(=S)CCOC + C → C#CCC + COCCC=S | 6.8 | 4.3 |
| C#CCC(=S)CCOC + ClCl → C#CCC(=S)CCOCCl + Cl | -32.3 | -31.1 |
| C#CCC(=S)CCOC + C → C#CC + COCCC(C)=S | 0.3 | -1.0 |
| C#CCC(=S)CCOC + ClCl → C#CCC(=S)C(Cl)COC + Cl | -26.6 | -26.0 |
| C#CCC(=S)CS + [H][H] → C=CCC(=S)CS | -41.4 | -32.7 |
| C#CCC(=S)CS + C → C#CCC + S=CCS | 6.3 | 4.1 |
| C#CCC(=S)CS + ClCl → C#CCC(=S)C(S)Cl + Cl | -24.7 | -23.9 |
| C#CCC(=S)CS + ClCl → C#CC(Cl)C(=S)CS + Cl | -23.2 | -22.7 |
| C#CCC(=S)CS(C)=O + C → C#CCC(C)=S + CS(C)=O | 3.6 | 0.6 |
| C#CCC(=S)CS(C)=O + ClCl → C#CC(Cl)C(=S)CS(C)=O + Cl | -22.1 | -21.9 |
| C#CCC(=S)CS(C)=O + C → C#CCC + CS(=O)CC=S | 7.8 | 4.8 |
| C#CCC(=S)CS(C)=O + ClCl → C#CCC(=S)C(Cl)S(C)=O + Cl | -24.9 | -24.2 |
| C#CCC(=S)[Si](C)(C)C + ClCl → C#CCC(=S)[Si](C)(C)CCl + Cl | -25.9 | -25.1 |
| C#CCC(=S)[Si](C)(C)C + C → C#CCC + C[Si](C)(C)C=S | 7.0 | 4.4 |
| C#CCC(=S)[Si](C)(C)C + C → C#C + CCC(=S)[Si](C)(C)C | 6.1 | 6.2 |
| C#CCC(=S)[Si](C)(C)C + ClCl → C#CC(Cl)C(=S)[Si](C)(C)C + Cl | -25.5 | -24.7 |
| C#CCC(C)=S + C → C#CC + CC(C)=S | 0.1 | -0.9 |
| C#CCC(C)=S + ClCl → C#CC(Cl)C(C)=S + Cl | -25.0 | -24.5 |
| C#CCC(C)=S + ClCl → C#CCC(=S)CCl + Cl | -25.7 | -25.1 |
| C#CCC(C)=S + [H][H] → C=CCC(C)=S | -41.2 | -32.4 |
| C#CCCC(=S)CC + [H][H] → C=CCCC(=S)CC | -39.8 | -31.5 |
| C#CCCC(=S)CC + C → C#CCCC=S + CCC | 8.0 | 6.0 |
| C#CCCC(=S)CC + ClCl → C#CC(Cl)CC(=S)CC + Cl | -26.8 | -26.2 |
| C#CCCC(=S)CC + C → C#CCCC(C)=S + CC | 3.1 | 1.6 |
| C=C(C)C(=S)COc1ccccc1 + ClCl → C=C(CCl)C(=S)COc1ccccc1 + Cl | -26.1 | -25.4 |
| C=C(C)C(=S)COc1ccccc1 + ClCl → C=C(C)C(=S)COc1ccccc1Cl + Cl | -28.3 | -27.5 |
| C=C(C)C(=S)COc1ccccc1 + C=CC=C → CC1(C(=S)COc2ccccc2)CC=CCC1 | -34.8 | -19.1 |
| C=C(C)C(=S)COc1ccccc1 + Cl → CC(CCl)C(=S)COc1ccccc1 | -10.7 | 0.2 |
| C=C(C)C(C)=S + Br → CC(=S)C(C)(C)Br | -14.1 | -3.1 |
| C=C(C)C(C)=S + BrBr → CC(=S)C(C)(Br)CBr | -24.2 | -12.4 |
| C=C(C)C(C)=S + O → CC(=S)C(C)(C)O | -11.6 | -0.2 |
| C=C(C)C(C)=S + ClCl → C=C(CCl)C(C)=S + Cl | -26.7 | -26.2 |